Conformers (computed, isolated molecules, atoms numbered as in the SMILES, hydrogens last, from a machine-learned potential, ±0.1 kcal/mol)

**CS(=O)(=O)CSCc1ccccc1**

conformer: shape, energy above the lowest (kcal/mol)
1: C1-S2-C5-S6 -60°; S2-C5-S6-C7 -76°; C5-S6-C7-C8 -55°; S6-C7-C8-C9 -71°, 0.00
2: C1-S2-C5-S6 175°; S2-C5-S6-C7 -79°; C5-S6-C7-C8 -51°; S6-C7-C8-C9 -69°, 2.05
3: C1-S2-C5-S6 175°; S2-C5-S6-C7 -79°; C5-S6-C7-C8 -50°; S6-C7-C8-C9 112°, 2.08
4: C1-S2-C5-S6 -61°; S2-C5-S6-C7 -79°; C5-S6-C7-C8 176°; S6-C7-C8-C9 82°, 2.35

**C[S@@](=O)CSCB(O)O**

1: C1-S2-C4-S5 -56°; S2-C4-S5-C6 -77°; C4-S5-C6-B7 116°; S5-C6-B7-O8 105°; C6-B7-O8-H17 -179°; hydrogen bond O9-H···O3 1.76 Å, 0.00
2: C1-S2-C4-S5 74°; S2-C4-S5-C6 76°; C4-S5-C6-B7 -179°; S5-C6-B7-O8 3°; C6-B7-O8-H17 -180°, 9.46
3: C1-S2-C4-S5 -180°; S2-C4-S5-C6 -74°; C4-S5-C6-B7 156°; S5-C6-B7-O8 -33°; C6-B7-O8-H17 3°, 9.55
4: C1-S2-C4-S5 177°; S2-C4-S5-C6 -75°; C4-S5-C6-B7 179°; S5-C6-B7-O8 4°; C6-B7-O8-H17 -179°, 11.78

18
C[S@@](=O)CSCB(O)O conformer 1, 0.00 kcal/mol
C -1.33 -1.79 -1.24
S 0.42 -1.88 -0.89
O 1.03 -0.65 -1.47
C 0.34 -1.65 0.91
S -0.46 -0.18 1.52
C 0.80 1.11 1.23
B 0.25 2.17 0.18
O -0.13 3.39 0.66
O 0.14 1.90 -1.14
H -1.43 -1.86 -2.31
H -1.70 -0.83 -0.87
H -1.83 -2.62 -0.75
H -0.19 -2.52 1.30
H 1.38 -1.70 1.25
H 1.03 1.56 2.19
H 1.69 0.61 0.85
H -0.46 3.95 -0.05
H 0.45 1.00 -1.36

18
C[S@@](=O)CSCB(O)O conformer 2, 9.46 kcal/mol
C 0.65 2.28 1.96
S 1.70 1.20 0.97
O 3.02 1.18 1.63
C 0.87 -0.35 1.42
S -0.72 -0.54 0.61
C -0.15 -0.99 -1.04
B -1.34 -1.20 -2.05
O -2.62 -0.98 -1.63
O -0.99 -1.60 -3.31
H -0.39 2.17 1.64
H 0.78 2.00 3.00
H 0.99 3.29 1.79
H 1.56 -1.14 1.13
H 0.73 -0.37 2.50
H 0.50 -0.21 -1.43
H 0.44 -1.91 -0.98
H -3.30 -1.13 -2.29
H -1.72 -1.72 -3.92

18
C[S@@](=O)CSCB(O)O conformer 3, 9.55 kcal/mol
C -3.10 0.96 -0.59
S -1.81 -0.25 -0.29
O -2.10 -1.41 -1.16
C -0.49 0.70 -1.12
S 1.07 -0.18 -1.07
C 1.52 0.04 0.67
B 2.51 -1.12 1.13
O 2.43 -2.38 0.63
O 3.46 -0.92 2.08
H -4.02 0.54 -0.20
H -3.19 1.13 -1.66
H -2.86 1.89 -0.06
H -0.79 0.80 -2.16
H -0.41 1.68 -0.65
H 1.93 1.04 0.83
H 0.62 -0.06 1.27
H 1.74 -2.46 -0.04
H 3.49 -0.01 2.39

18
C[S@@](=O)CSCB(O)O conformer 4, 11.78 kcal/mol
C -2.98 -1.71 -0.53
S -1.34 -1.20 -1.10
O -1.47 -0.95 -2.55
C -1.38 0.42 -0.28
S 0.15 1.32 -0.50
C 1.19 0.39 0.65
B 2.67 0.93 0.69
O 2.99 2.04 -0.03
O 3.54 0.24 1.47
H -3.70 -0.97 -0.87
H -3.18 -2.67 -0.99
H -2.98 -1.80 0.55
H -1.61 0.28 0.77
H -2.18 0.98 -0.77
H 0.76 0.44 1.65
H 1.21 -0.66 0.36
H 3.90 2.33 0.01
H 4.44 0.58 1.49

**C[S@@](=O)CSCC#N**

1: C1-S2-C4-S5 -64°; S2-C4-S5-C6 -76°; C4-S5-C6-C7 -58°, 0.00
2: C1-S2-C4-S5 -172°; S2-C4-S5-C6 78°; C4-S5-C6-C7 58°, 0.42
3: C1-S2-C4-S5 -62°; S2-C4-S5-C6 -76°; C4-S5-C6-C7 -176°, 2.01
4: C1-S2-C4-S5 73°; S2-C4-S5-C6 75°; C4-S5-C6-C7 63°, 2.37
5: C1-S2-C4-S5 -50°; S2-C4-S5-C6 -58°; C4-S5-C6-C7 103°, 3.02

15
C[S@@](=O)CSCC#N conformer 1, 0.00 kcal/mol
C -1.70 -1.82 0.05
S -0.97 -0.71 -1.14
O -1.54 0.63 -0.87
C 0.72 -0.71 -0.44
S 0.87 -0.01 1.20
C 0.75 1.76 0.81
C 1.79 2.17 -0.13
N 2.60 2.43 -0.90
H -1.26 -2.81 -0.06
H -1.55 -1.42 1.05
H -2.76 -1.86 -0.19
H 1.34 -0.15 -1.14
H 1.07 -1.74 -0.41
H 0.87 2.28 1.76
H -0.23 1.97 0.39

15
C[S@@](=O)CSCC#N conformer 2, 0.42 kcal/mol
C 1.09 -1.94 -1.17
S 0.34 -1.52 0.40
O 1.31 -0.65 1.12
C -0.92 -0.42 -0.29
S -1.82 0.43 1.01
C -0.60 1.71 1.44
C -0.26 2.53 0.29
N 0.00 3.14 -0.66
H 1.45 -1.03 -1.64
H 0.36 -2.45 -1.80
H 1.92 -2.61 -0.95
H -0.45 0.29 -0.97
H -1.65 -1.03 -0.84
H 0.30 1.24 1.83
H -1.07 2.31 2.22

15
C[S@@](=O)CSCC#N conformer 3, 2.01 kcal/mol
C -2.43 -0.14 0.23
S -1.11 -0.66 1.31
O -0.43 -1.80 0.63
C -0.04 0.79 1.09
S 0.55 1.10 -0.57
C 1.83 -0.20 -0.66
C 2.53 -0.07 -1.93
N 3.08 0.04 -2.94
H -2.91 0.75 0.64
H -2.03 0.05 -0.76
H -3.14 -0.96 0.20
H 0.80 0.65 1.78
H -0.60 1.67 1.41
H 1.36 -1.17 -0.57
H 2.54 -0.06 0.16

15
C[S@@](=O)CSCC#N conformer 4, 2.37 kcal/mol
C -1.53 -1.46 1.28
S -1.29 -0.69 -0.32
O -2.62 -0.21 -0.76
C -0.40 0.77 0.29
S 1.28 0.39 0.80
C 2.06 0.20 -0.82
C 2.01 1.44 -1.60
N 1.92 2.42 -2.20
H -0.56 -1.66 1.74
H -2.14 -0.80 1.89
H -2.05 -2.40 1.10
H -0.94 1.18 1.14
H -0.41 1.50 -0.53
H 1.58 -0.60 -1.38
H 3.09 -0.08 -0.63

**C[S@@](=O)CSCC(F)(F)F**

1: C1-S2-C4-S5 -61°; S2-C4-S5-C6 -76°; C4-S5-C6-C7 -85°; S5-C6-C7-F8 -179°, 0.00
2: C1-S2-C4-S5 -177°; S2-C4-S5-C6 78°; C4-S5-C6-C7 85°; S5-C6-C7-F8 179°, 0.54
3: C1-S2-C4-S5 -52°; S2-C4-S5-C6 -66°; C4-S5-C6-C7 132°; S5-C6-C7-F8 58°, 2.42
4: C1-S2-C4-S5 67°; S2-C4-S5-C6 102°; C4-S5-C6-C7 -73°; S5-C6-C7-F8 67°, 3.06

17
C[S@@](=O)CSCC(F)(F)F conformer 1, 0.00 kcal/mol
C -2.09 0.60 1.93
S -2.03 -0.27 0.37
O -1.87 0.77 -0.68
C -0.40 -1.05 0.59
S 0.99 0.08 0.79
C 1.23 0.63 -0.91
C 2.10 -0.29 -1.73
F 2.25 0.19 -2.96
F 3.31 -0.44 -1.20
F 1.56 -1.52 -1.84
H -1.22 1.25 2.01
H -2.11 -0.13 2.75
H -3.01 1.18 1.93
H -0.25 -1.69 -0.27
H -0.45 -1.67 1.48
H 1.74 1.59 -0.86
H 0.27 0.77 -1.40

17
C[S@@](=O)CSCC(F)(F)F conformer 2, 0.54 kcal/mol
C 0.37 2.69 -1.25
S 0.91 1.77 0.20
O -0.25 1.71 1.12
C 0.98 0.16 -0.64
S 1.42 -1.15 0.51
C -0.15 -1.40 1.36
C -1.09 -2.34 0.64
F -2.22 -2.49 1.34
F -1.43 -1.88 -0.57
F -0.56 -3.55 0.47
H -0.57 2.26 -1.60
H 1.14 2.64 -2.01
H 0.22 3.71 -0.93
H 1.77 0.20 -1.39
H 0.02 -0.03 -1.11
H -0.64 -0.45 1.53
H 0.09 -1.85 2.33

17
C[S@@](=O)CSCC(F)(F)F conformer 3, 2.42 kcal/mol
C -2.33 -0.33 0.37
S -1.29 0.48 1.58
O -0.25 -0.50 1.99
C -0.49 1.69 0.48
S 0.29 1.10 -1.03
C 1.65 0.11 -0.37
C 1.71 -1.23 -1.06
F 1.84 -1.10 -2.38
F 0.62 -1.97 -0.84
F 2.76 -1.93 -0.62
H -1.70 -0.73 -0.43
H -3.05 0.39 -0.02
H -2.84 -1.13 0.90
H -1.26 2.40 0.17
H 0.23 2.21 1.12
H 2.60 0.61 -0.55
H 1.50 -0.07 0.69

17
C[S@@](=O)CSCC(F)(F)F conformer 4, 3.06 kcal/mol
C -2.13 1.54 -0.82
S -0.56 0.93 -1.46
O -0.03 1.99 -2.35
C 0.36 1.13 0.10
S -0.19 0.03 1.41
C 1.08 -1.25 1.40
C 1.03 -2.22 0.24
F 1.31 -1.61 -0.92
F 1.94 -3.18 0.42
F -0.16 -2.81 0.12
H -1.98 2.56 -0.46
H -2.50 0.88 -0.04
H -2.81 1.55 -1.67
H 0.25 2.16 0.42
H 1.41 0.94 -0.15
H 2.07 -0.81 1.44
H 0.92 -1.83 2.31

**C[S@@](=O)CSCC1CCC1**

1: C1-S2-C4-S5 69°; S2-C4-S5-C6 92°; C4-S5-C6-C7 -66°; S5-C6-C7-C8 -63°, 0.00
2: C1-S2-C4-S5 -61°; S2-C4-S5-C6 -81°; C4-S5-C6-C7 169°; S5-C6-C7-C8 -71°, 0.09
3: C1-S2-C4-S5 -61°; S2-C4-S5-C6 -80°; C4-S5-C6-C7 -176°; S5-C6-C7-C8 67°, 0.38
4: C1-S2-C4-S5 73°; S2-C4-S5-C6 76°; C4-S5-C6-C7 -179°; S5-C6-C7-C8 68°, 0.49
5: C1-S2-C4-S5 74°; S2-C4-S5-C6 78°; C4-S5-C6-C7 76°; S5-C6-C7-C8 73°, 0.80

**C[S@@](=O)CSCCCl**

1: C1-S2-C4-S5 -57°; S2-C4-S5-C6 -82°; C4-S5-C6-C7 101°; S5-C6-C7-Cl8 175°, 0.00
2: C1-S2-C4-S5 -56°; S2-C4-S5-C6 -90°; C4-S5-C6-C7 92°; S5-C6-C7-Cl8 176°, 0.01
3: C1-S2-C4-S5 178°; S2-C4-S5-C6 80°; C4-S5-C6-C7 -99°; S5-C6-C7-Cl8 -174°, 0.86
4: C1-S2-C4-S5 179°; S2-C4-S5-C6 69°; C4-S5-C6-C7 43°; S5-C6-C7-Cl8 54°, 0.93
5: C1-S2-C4-S5 -54°; S2-C4-S5-C6 -64°; C4-S5-C6-C7 -54°; S5-C6-C7-Cl8 -170°, 1.09

17
C[S@@](=O)CSCCCl conformer 1, 0.00 kcal/mol
C 1.08 -1.29 1.96
S 1.73 0.08 1.00
O 1.81 -0.38 -0.40
C 0.28 1.17 1.14
S -1.30 0.54 0.57
C -1.22 0.82 -1.23
C -0.88 -0.44 -1.99
Cl -0.98 -0.10 -3.75
H 0.16 -1.64 1.50
H 0.92 -0.97 2.98
H 1.84 -2.07 1.92
H 0.55 2.07 0.59
H 0.17 1.42 2.19
H -2.20 1.19 -1.52
H -0.49 1.61 -1.42
H -1.60 -1.23 -1.78
H 0.13 -0.77 -1.77

17
C[S@@](=O)CSCCCl conformer 2, 0.01 kcal/mol
C -1.32 -0.05 2.31
S 0.06 -1.03 1.73
O -0.43 -1.81 0.57
C 1.07 0.34 1.09
S 0.34 1.44 -0.13
C 0.78 0.64 -1.69
C -0.28 -0.33 -2.19
Cl 0.21 -0.97 -3.79
H -2.04 -0.76 2.71
H -1.73 0.50 1.47
H -0.98 0.62 3.10
H 1.35 0.94 1.96
H 1.97 -0.12 0.69
H 1.74 0.14 -1.58
H 0.90 1.45 -2.41
H -0.40 -1.17 -1.51
H -1.23 0.17 -2.32

17
C[S@@](=O)CSCCCl conformer 3, 0.86 kcal/mol
C 0.30 1.04 2.79
S 0.48 1.20 1.01
O 1.51 0.21 0.60
C -1.12 0.45 0.60
S -1.47 0.44 -1.15
C -0.52 -0.99 -1.74
C 0.80 -0.60 -2.36
Cl 1.57 -2.05 -3.07
H 0.12 -0.01 3.04
H -0.51 1.67 3.13
H 1.24 1.37 3.23
H -1.90 1.06 1.08
H -1.13 -0.56 1.02
H -0.37 -1.68 -0.91
H -1.15 -1.48 -2.48
H 1.48 -0.20 -1.61
H 0.66 0.12 -3.17

17
C[S@@](=O)CSCCCl conformer 4, 0.93 kcal/mol
C -1.57 2.13 -0.99
S -1.45 0.34 -0.95
O -0.27 -0.02 -1.78
C -0.90 0.23 0.78
S -0.66 -1.46 1.32
C 0.80 -1.98 0.39
C 1.94 -0.99 0.29
Cl 2.49 -0.40 1.88
H -0.60 2.56 -0.71
H -2.36 2.46 -0.32
H -1.81 2.40 -2.01
H -1.70 0.64 1.41
H -0.00 0.84 0.89
H 1.13 -2.88 0.91
H 0.51 -2.25 -0.63
H 1.65 -0.13 -0.31
H 2.80 -1.47 -0.18